Reaction enthalpies from bond strengths (calculated, gas phase, 298.15 K, bond dissociation enthalpies in kcal/mol, ±0.7 kcal/mol):

CC(=O)Oc1ccc2nc(S(C)(=O)=O)[nH]c2c1 + N → CS(=O)(=O)c1nc2ccc(N)cc2[nH]1 + CC(=O)O: ΔH -6.4 kcal/mol
  broken: C-O in CC(=O)Oc1ccc2nc(S(C)(=O)=O)[nH]c2c1 100.0, N-H in N 107.2
  formed: C-N in CS(=O)(=O)c1nc2ccc(N)cc2[nH]1 104.3, O-H in CC(=O)O 109.3